Torsional profiles, calculated (isolated molecules, the rest relaxed at each angle, atoms numbered as in the SMILES, hydrogens last, ±0.4 kJ/mol)

**N#Cc1ccc(-c2cccs2)cc1**

C5-C6-C7-C8 angle (degrees): energy (kJ/mol)
0: 0.8
30: 0.0
60: 5.6
90: 11.5
120: 5.4
150: 0.0
180: 0.8
210: 0.0
240: 5.4
270: 11.5
300: 5.6
330: 0.0

**FC(F)c1cccc2ccccc12**

F1-C2-C4-C5 angle (degrees): energy (kJ/mol)
0: 1.2
30: 4.6
60: 8.5
90: 4.2
120: 0.0
150: 7.9
180: 18.7
210: 7.9
240: 0.0
270: 4.2
300: 8.5
330: 4.6

**O=C1C=CC[C@@H](CO)C1**

C5-C6-C7-O8 angle (degrees): energy (kJ/mol)
0: 20.8
30: 11.2
60: 0.0
90: 8.6
120: 22.1
150: 14.0
180: 3.0
210: 7.8
240: 16.6
270: 8.9
300: 0.3
330: 8.9